Conformers, computed (gas phase, atoms numbered as in the SMILES, hydrogens last, ±0.004 eV)

CN(C)/C=C\c1cccc([Si](C)(C)C)c1:

conformer: shape | ΔE (eV)
1: C1-N2-C4-C5 -173°; C4-C5-C6-C7 -161°; C9-C10-Si11-C12 -1° | 0.000
2: C1-N2-C4-C5 -56°; C4-C5-C6-C7 160°; C9-C10-Si11-C12 -148° | 0.003
3: C1-N2-C4-C5 -175°; C4-C5-C6-C7 26°; C9-C10-Si11-C12 127° | 0.020
4: C1-N2-C4-C5 -150°; C4-C5-C6-C7 -135°; C9-C10-Si11-C12 -115° | 0.038
5: C1-N2-C4-C5 -6°; C4-C5-C6-C7 -50°; C9-C10-Si11-C12 -178° | 0.058

CN(C)c1cccc(/C=C\C#N)c1:

1: C1-N2-C4-C5 165°; C7-C8-C9-C10 180° | 0.000
2: C1-N2-C4-C5 19°; C7-C8-C9-C10 5° | 0.054

CN(C)c1cccc(/C=C/C(F)(F)F)c1:

1: C1-N2-C4-C5 18°; C7-C8-C9-C10 -5°; C9-C10-C11-F12 -120° | 0.000
2: C1-N2-C4-C5 166°; C7-C8-C9-C10 -177°; C9-C10-C11-F12 -122° | 0.001

CN(C)c1cccc(/C=C/CC#N)c1:

1: C1-N2-C4-C5 -164°; C7-C8-C9-C10 -10°; C9-C10-C11-C12 0° | 0.000
2: C1-N2-C4-C5 21°; C7-C8-C9-C10 -164°; C9-C10-C11-C12 -1° | 0.014
3: C1-N2-C4-C5 17°; C7-C8-C9-C10 162°; C9-C10-C11-C12 -123° | 0.031
4: C1-N2-C4-C5 16°; C7-C8-C9-C10 11°; C9-C10-C11-C12 -123° | 0.037

CN(C)c1cccc(/C=C/CCO)c1:

1: C1-N2-C4-C5 162°; C7-C8-C9-C10 4°; C9-C10-C11-C12 -106°; C10-C11-C12-O13 64°; C11-C12-O13-H30 -51° | 0.000
2: C1-N2-C4-C5 161°; C7-C8-C9-C10 14°; C9-C10-C11-C12 -105°; C10-C11-C12-O13 63°; C11-C12-O13-H30 -50° | 0.001
3: C1-N2-C4-C5 -19°; C7-C8-C9-C10 -167°; C9-C10-C11-C12 -107°; C10-C11-C12-O13 64°; C11-C12-O13-H30 -50° | 0.003
4: C1-N2-C4-C5 165°; C7-C8-C9-C10 169°; C9-C10-C11-C12 -106°; C10-C11-C12-O13 64°; C11-C12-O13-H30 -49° | 0.004
5: C1-N2-C4-C5 165°; C7-C8-C9-C10 -170°; C9-C10-C11-C12 -121°; C10-C11-C12-O13 -64°; C11-C12-O13-H30 176° | 0.064

CN(C)c1cccc(/C=C/CCl)c1:

1: C1-N2-C4-C5 164°; C7-C8-C9-C10 173°; C9-C10-C11-Cl12 -117° | 0.000
2: C1-N2-C4-C5 -19°; C7-C8-C9-C10 173°; C9-C10-C11-Cl12 118° | 0.002
3: C1-N2-C4-C5 163°; C7-C8-C9-C10 -5°; C9-C10-C11-Cl12 -116° | 0.003
4: C1-N2-C4-C5 165°; C7-C8-C9-C10 -14°; C9-C10-C11-Cl12 116° | 0.005
5: C1-N2-C4-C5 18°; C7-C8-C9-C10 15°; C9-C10-C11-Cl12 -1° | 0.041